**Isomers, computed (isolated molecules, 298.15 K, ±0.2 kcal/mol)**

C11H20N2O2

isomer	relative enthalpy (kcal/mol)
O=C(N[C@H]1CCCCO1)[C@H]1CCCCN1	7.8
O=C(N[C@H]1CCCCO1)[C@@H]1CCCCN1	0.0

C13H17N

isomer	relative enthalpy (kcal/mol)
C=C(C)/C(Cc1ccc(C)cc1)=N\C	1.3
C=C(C)/C(Cc1ccc(C)cc1)=N/C	0.0

C5H4N2O3

isomer	relative enthalpy (kcal/mol)
N#CCC(=C=O)C[N+](=O)[O-]	82.5
N#C/C=C/C(=O)C[N+](=O)[O-]	79.8
N#CC[C@](O)(C#N)C(=O)O	0.0